Conformers (calculated, gas phase, atoms numbered as in the SMILES, hydrogens last, ±0.1 kcal/mol)

O=S(=O)(Nc1nnon1)[C@H]1CCC[C@@H]2NCOC[C@H]12:

conformer: shape | ΔE (kcal/mol)
1: O1-S2-N4-C5 139°; S2-N4-C5-N6 -142°; O1-S2-C10-C11 174° | 0.00
2: O1-S2-N4-C5 -35°; S2-N4-C5-N6 148°; O1-S2-C10-C11 180° | 0.20
3: O1-S2-N4-C5 -16°; S2-N4-C5-N6 145°; O1-S2-C10-C11 54° | 0.25
4: O1-S2-N4-C5 -164°; S2-N4-C5-N6 150°; O1-S2-C10-C11 -43° | 0.29
5: O1-S2-N4-C5 157°; S2-N4-C5-N6 46°; O1-S2-C10-C11 -75° | 0.41

O=S(=O)(Nc1nnon1)[C@H]1CCC[C@@H]2NCOC[C@@H]12:

1: O1-S2-N4-C5 -121°; S2-N4-C5-N6 138°; O1-S2-C10-C11 50°; S2 on C10 axial; N15 on C14 equatorial; C18 on C19 equatorial; C13 on C14 equatorial; C10 on C19 equatorial | 0.00
2: O1-S2-N4-C5 -29°; S2-N4-C5-N6 -48°; O1-S2-C10-C11 162° | 2.05
3: O1-S2-N4-C5 135°; S2-N4-C5-N6 57°; O1-S2-C10-C11 162° | 2.96
4: O1-S2-N4-C5 43°; S2-N4-C5-N6 -169°; O1-S2-C10-C11 68°; hydrogen bond N4-H···O17 2.19 Å | 3.20
5: O1-S2-N4-C5 -12°; S2-N4-C5-N6 134°; O1-S2-C10-C11 40° | 4.40

O=S(=O)(Nc1nnsn1)[C@H]1CCCCN1:

1: O1-S2-N4-C5 -145°; S2-N4-C5-N6 -55°; O1-S2-C10-C11 62°; S2 on C10 axial | 0.00
2: O1-S2-N4-C5 57°; S2-N4-C5-N6 172°; O1-S2-C10-C11 59°; S2 on C10 equatorial | 0.40
3: O1-S2-N4-C5 38°; S2-N4-C5-N6 168°; O1-S2-C10-C11 -177°; S2 on C10 equatorial | 1.04
4: O1-S2-N4-C5 54°; S2-N4-C5-N6 0°; O1-S2-C10-C11 59°; S2 on C10 equatorial | 1.08
5: O1-S2-N4-C5 -161°; S2-N4-C5-N6 149°; O1-S2-C10-C11 -36°; S2 on C10 equatorial | 1.38

O=S(=O)(Nc1nnsn1)c1ncnnc1[C@H](O)[C@H]1CCCOCC1:

1: O1-S2-N4-C5 171°; S2-N4-C5-N6 -1°; O1-S2-C10-N11 -69°; N14-C15-C16-O17 26°; C15-C16-O17-H28 -35°; hydrogen bond O17-H···N14 2.12 Å | 0.00
2: O1-S2-N4-C5 169°; S2-N4-C5-N6 -171°; O1-S2-C10-N11 -45°; N14-C15-C16-O17 101°; C15-C16-O17-H28 90°; hydrogen bond O17-H···O3 2.15 Å | 2.49
3: O1-S2-N4-C5 -169°; S2-N4-C5-N6 -5°; O1-S2-C10-N11 79°; N14-C15-C16-O17 46°; C15-C16-O17-H28 -50° | 2.56
4: O1-S2-N4-C5 44°; S2-N4-C5-N6 -160°; O1-S2-C10-N11 12°; N14-C15-C16-O17 34°; C15-C16-O17-H28 -38°; hydrogen bond O17-H···N14 2.16 Å | 3.72
5: O1-S2-N4-C5 -172°; S2-N4-C5-N6 -37°; O1-S2-C10-N11 127°; N14-C15-C16-O17 58°; C15-C16-O17-H28 -53° | 4.18